Conformers, computed (gas phase, atoms numbered as in the SMILES, hydrogens last, from a machine-learned potential, ±0.004 eV)

**CS/C=C(\CN)[C@H]1CC[C@H]2CCCCCC(C=O)(C=O)[C@@H]21**

conformer	shape	ΔE (eV)
1	C1-S2-C3-C4 -155°; C3-C4-C5-N6 123°; C4-C5-N6-H28 -73°; C3-C4-C7-C8 -71°; C15-C16-C17-O18 -121°	0.000
2	C1-S2-C3-C4 -161°; C3-C4-C5-N6 -85°; C4-C5-N6-H28 175°; C3-C4-C7-C8 -7°; C15-C16-C17-O18 -28°	0.001
3	C1-S2-C3-C4 150°; C3-C4-C5-N6 -126°; C4-C5-N6-H28 -171°; C3-C4-C7-C8 -77°; C15-C16-C17-O18 -101°	0.021
4	C1-S2-C3-C4 -157°; C3-C4-C5-N6 -89°; C4-C5-N6-H28 -180°; C3-C4-C7-C8 -17°; C15-C16-C17-O18 -135°	0.093

**CC(=O)OCC(=O)SCC1CC1**

conformer	shape	ΔE (eV)
1	C1-C2-O4-C5 175°; C2-O4-C5-C6 -81°; O4-C5-C6-O7 169°; C5-C6-S8-C9 179°; C6-S8-C9-C10 -80°	0.000
2	C1-C2-O4-C5 175°; C2-O4-C5-C6 -71°; O4-C5-C6-O7 -11°; C5-C6-S8-C9 174°; C6-S8-C9-C10 -93°	0.015
3	C1-C2-O4-C5 174°; C2-O4-C5-C6 -72°; O4-C5-C6-O7 -8°; C5-C6-S8-C9 176°; C6-S8-C9-C10 -79°	0.022
4	C1-C2-O4-C5 175°; C2-O4-C5-C6 -72°; O4-C5-C6-O7 -7°; C5-C6-S8-C9 179°; C6-S8-C9-C10 180°	0.051

**NCN**

conformer	shape	ΔE (eV)
1	H4-N1-C2-N3 -59°; N1-C2-N3-H8 -59°	0.000
2	H4-N1-C2-N3 169°; N1-C2-N3-H8 -48°	0.024
3	H4-N1-C2-N3 178°; N1-C2-N3-H8 178°	0.040
4	H4-N1-C2-N3 68°; N1-C2-N3-H8 174°	0.200

**CN(C)c1cccc(C(=O)OCS)c1**

conformer	shape	ΔE (eV)
1	C1-N2-C4-C5 18°; C7-C8-C9-O10 -177°; C8-C9-O11-C12 -179°; C9-O11-C12-S13 78°; O11-C12-S13-H26 -78°	0.000
2	C1-N2-C4-C5 165°; C7-C8-C9-O10 -1°; C8-C9-O11-C12 178°; C9-O11-C12-S13 -77°; O11-C12-S13-H26 78°	0.012
3	C1-N2-C4-C5 -164°; C7-C8-C9-O10 177°; C8-C9-O11-C12 -179°; C9-O11-C12-S13 -178°; O11-C12-S13-H26 -74°	0.094
4	C1-N2-C4-C5 -162°; C7-C8-C9-O10 2°; C8-C9-O11-C12 180°; C9-O11-C12-S13 179°; O11-C12-S13-H26 75°	0.102

**CC(=O)CNC(=O)OCS(C)(=O)=O**

conformer	shape	ΔE (eV)
1	C1-C2-C4-N5 -171°; C2-C4-N5-C6 66°; C4-N5-C6-O7 17°; N5-C6-O8-C9 177°; C6-O8-C9-S10 -99°	0.000
2	C1-C2-C4-N5 178°; C2-C4-N5-C6 175°; C4-N5-C6-O7 3°; N5-C6-O8-C9 180°; C6-O8-C9-S10 98°	0.028
3	C1-C2-C4-N5 179°; C2-C4-N5-C6 174°; C4-N5-C6-O7 6°; N5-C6-O8-C9 175°; C6-O8-C9-S10 -76°	0.032
4	C1-C2-C4-N5 -177°; C2-C4-N5-C6 172°; C4-N5-C6-O7 4°; N5-C6-O8-C9 170°; C6-O8-C9-S10 -101°	0.047
5	C1-C2-C4-N5 -17°; C2-C4-N5-C6 89°; C4-N5-C6-O7 5°; N5-C6-O8-C9 173°; C6-O8-C9-S10 -73°	0.084

**COC(=O)[C@H]1C[C@H]1/C=C\CCO**

conformer	shape	ΔE (eV)
1	C1-O2-C3-O4 -1°; O2-C3-C5-C6 175°; C6-C7-C8-C9 167°; C8-C9-C10-C11 -120°; C9-C10-C11-O12 58°	0.000
2	C1-O2-C3-O4 0°; O2-C3-C5-C6 163°; C6-C7-C8-C9 -153°; C8-C9-C10-C11 -86°; C9-C10-C11-O12 -179°	0.040
3	C1-O2-C3-O4 -1°; O2-C3-C5-C6 164°; C6-C7-C8-C9 -151°; C8-C9-C10-C11 108°; C9-C10-C11-O12 174°	0.050
4	C1-O2-C3-O4 5°; O2-C3-C5-C6 164°; C6-C7-C8-C9 142°; C8-C9-C10-C11 -116°; C9-C10-C11-O12 167°	0.060
5	C1-O2-C3-O4 -4°; O2-C3-C5-C6 167°; C6-C7-C8-C9 163°; C8-C9-C10-C11 -135°; C9-C10-C11-O12 64°	0.092